**Conformers (computed, gas phase, atoms numbered as in the SMILES, hydrogens last, ±0.4 kJ/mol)**

**C=C/C=C(/B(O)O)C(=O)Cc1ccccc1**

| conformer | shape | ΔE (kJ/mol) |
| --- | --- | --- |
| 1 | C1-C2-C3-C4 -36°; C3-C4-B5-O6 -154°; C4-B5-O6-H21 2°; C4-B5-O7-H22 -178°; C3-C4-C8-O9 132°; hydrogen bond O6-H···O9 1.98 Å | 0.0 |
| 2 | C1-C2-C3-C4 180°; C3-C4-B5-O6 -31°; C4-B5-O6-H21 176°; C4-B5-O7-H22 -4°; C3-C4-C8-O9 -117°; hydrogen bond O7-H···O9 2.05 Å | 2.4 |
| 3 | C1-C2-C3-C4 -179°; C3-C4-B5-O6 -38°; C4-B5-O6-H21 -10°; C4-B5-O7-H22 -7°; C3-C4-C8-O9 -41° | 17.3 |

**C=C/C=C(\B(O)O)C(=O)Cc1ccccc1**

| conformer | shape | ΔE (kJ/mol) |
| --- | --- | --- |
| 1 | C1-C2-C3-C4 177°; C3-C4-B5-O6 10°; C4-B5-O6-H21 180°; C4-B5-O7-H22 0°; C3-C4-C8-O9 169°; hydrogen bond O7-H···O9 1.79 Å | 0.0 |
| 2 | C1-C2-C3-C4 -178°; C3-C4-B5-O6 171°; C4-B5-O6-H21 1°; C4-B5-O7-H22 -179°; C3-C4-C8-O9 -169°; hydrogen bond O6-H···O9 1.79 Å | 0.1 |
| 3 | C1-C2-C3-C4 179°; C3-C4-B5-O6 -55°; C4-B5-O6-H21 -8°; C4-B5-O7-H22 180°; C3-C4-C8-O9 -4° | 22.9 |
| 4 | C1-C2-C3-C4 180°; C3-C4-B5-O6 -73°; C4-B5-O6-H21 -6°; C4-B5-O7-H22 -4°; C3-C4-C8-O9 -13° | 33.4 |

**NCCC(=O)O/N=C/Cc1ccccc1**

| conformer | shape | ΔE (kJ/mol) |
| --- | --- | --- |
| 1 | H16-N1-C2-C3 170°; N1-C2-C3-C4 66°; C2-C3-C4-O5 3°; C3-C4-O6-N7 -179°; C4-O6-N7-C8 -175° | 0.0 |
| 2 | H16-N1-C2-C3 -169°; N1-C2-C3-C4 -66°; C2-C3-C4-O5 -6°; C3-C4-O6-N7 173°; C4-O6-N7-C8 161° | 0.2 |
| 3 | H16-N1-C2-C3 169°; N1-C2-C3-C4 65°; C2-C3-C4-O5 6°; C3-C4-O6-N7 -178°; C4-O6-N7-C8 -173° | 0.3 |
| 4 | H16-N1-C2-C3 73°; N1-C2-C3-C4 -67°; C2-C3-C4-O5 -3°; C3-C4-O6-N7 2°; C4-O6-N7-C8 -177° | 0.5 |
| 5 | H16-N1-C2-C3 74°; N1-C2-C3-C4 -67°; C2-C3-C4-O5 -1°; C3-C4-O6-N7 1°; C4-O6-N7-C8 -179° | 0.5 |

**NCCC(=O)O/N=C\Cc1ccccc1**

| conformer | shape | ΔE (kJ/mol) |
| --- | --- | --- |
| 1 | H16-N1-C2-C3 -170°; N1-C2-C3-C4 -66°; C2-C3-C4-O5 -1°; C3-C4-O6-N7 2°; C4-O6-N7-C8 -180° | 0.0 |
| 2 | H16-N1-C2-C3 175°; N1-C2-C3-C4 -178°; C2-C3-C4-O5 1°; C3-C4-O6-N7 1°; C4-O6-N7-C8 -180° | 6.7 |
| 3 | H16-N1-C2-C3 67°; N1-C2-C3-C4 177°; C2-C3-C4-O5 -4°; C3-C4-O6-N7 2°; C4-O6-N7-C8 -179° | 8.2 |
| 4 | H16-N1-C2-C3 -59°; N1-C2-C3-C4 -180°; C2-C3-C4-O5 0°; C3-C4-O6-N7 -2°; C4-O6-N7-C8 179° | 8.2 |
| 5 | H16-N1-C2-C3 -58°; N1-C2-C3-C4 178°; C2-C3-C4-O5 -97°; C3-C4-O6-N7 2°; C4-O6-N7-C8 180° | 9.2 |

**C=C[C@H]1CC[C@](F)(C[C@](c2ccccc2)(C(F)F)C2CCCC2)C1**

| conformer | shape | ΔE (kJ/mol) |
| --- | --- | --- |
| 1 | C1-C2-C3-C4 -128°; C5-C6-C8-C9 -43°; C6-C8-C9-C10 64°; C8-C9-C10-C11 -144°; C8-C9-C16-F17 67° | 0.0 |
| 2 | C1-C2-C3-C4 2°; C5-C6-C8-C9 -43°; C6-C8-C9-C10 64°; C8-C9-C10-C11 38°; C8-C9-C16-F17 67° | 0.2 |
| 3 | C1-C2-C3-C4 119°; C5-C6-C8-C9 92°; C6-C8-C9-C10 68°; C8-C9-C10-C11 -155°; C8-C9-C16-F17 -167° | 2.1 |
| 4 | C1-C2-C3-C4 119°; C5-C6-C8-C9 92°; C6-C8-C9-C10 68°; C8-C9-C10-C11 52°; C8-C9-C16-F17 -165° | 2.7 |
| 5 | C1-C2-C3-C4 7°; C5-C6-C8-C9 175°; C6-C8-C9-C10 62°; C8-C9-C10-C11 -133°; C8-C9-C16-F17 -48° | 3.5 |

**C=C[C@H]1CC[C@@](F)(C[C@](c2ccccc2)(C(F)F)C2CCCC2)C1**

| conformer | shape | ΔE (kJ/mol) |
| --- | --- | --- |
| 1 | C1-C2-C3-C4 122°; C5-C6-C8-C9 -68°; C6-C8-C9-C10 58°; C8-C9-C10-C11 -124°; C8-C9-C16-F17 -46° | 0.0 |
| 2 | C1-C2-C3-C4 123°; C5-C6-C8-C9 87°; C6-C8-C9-C10 64°; C8-C9-C10-C11 41°; C8-C9-C16-F17 -169° | 6.6 |
| 3 | C1-C2-C3-C4 121°; C5-C6-C8-C9 85°; C6-C8-C9-C10 64°; C8-C9-C10-C11 -136°; C8-C9-C16-F17 -168° | 7.6 |
| 4 | C1-C2-C3-C4 -121°; C5-C6-C8-C9 -65°; C6-C8-C9-C10 59°; C8-C9-C10-C11 -125°; C8-C9-C16-F17 -49° | 8.7 |
| 5 | C1-C2-C3-C4 121°; C5-C6-C8-C9 84°; C6-C8-C9-C10 63°; C8-C9-C10-C11 -132°; C8-C9-C16-F17 -49° | 9.8 |